**Bond dissociation enthalpies (computed, gas phase, 298.15 K, machine-learned potential, ±3 kJ/mol)**

COC(=O)CC(=O)c1cccc(C(C)C)c1

bond	radicals formed	bond dissociation enthalpy (kJ/mol)
C-H	COC(=O)CC(=O)c1[c]ccc(C(C)C)c1 + hydrogen atom, [H]	472.8
C-H	COC(=O)CC(=O)c1cc[c]c(C(C)C)c1 + hydrogen atom, [H]	471.3
C-H	COC(=O)CC(=O)c1c[c]cc(C(C)C)c1 + hydrogen atom, [H]	470.9
C-H	COC(=O)CC(=O)c1[c]c(C(C)C)ccc1 + hydrogen atom, [H]	464.1
C-H	[CH2]C(C)c1cccc(C(=O)CC(=O)OC)c1 + hydrogen atom, [H]	427.4
C-C	COC(=O)CC(=O)c1c[c]ccc1 + isopropyl radical, C[CH]C	425.7
C-O	methoxy radical, C[O] + CC(C)c1cccc(C(=O)C[C]=O)c1	422.9
C-H	[CH2]OC(=O)CC(=O)c1cccc(C(C)C)c1 + hydrogen atom, [H]	419.5
C-C	COC(=O)C[C]=O + CC(C)c1c[c]ccc1	416.9
C-H	COC(=O)[CH]C(=O)c1cccc(C(C)C)c1 + hydrogen atom, [H]	402.3
C-O	methyl radical, [CH3] + CC(C)c1cccc(C(=O)CC([O])=O)c1	371.9
C-C	CO[C]=O + [CH2]C(=O)c1cccc(C(C)C)c1	364.2
C-H	COC(=O)CC(=O)c1cccc([C](C)C)c1 + hydrogen atom, [H]	363.3
C-C	[CH2]C(=O)OC + CC(C)c1cccc([C]=O)c1	331.7
C-C	C[CH]c1cccc(C(=O)CC(=O)OC)c1 + methyl radical, [CH3]	322.8

COC(=O)CC(=O)c1cccc(C(F)(F)F)c1

bond	radicals formed	bond dissociation enthalpy (kJ/mol)
C-F	COC(=O)CC(=O)c1cccc([C](F)F)c1 + fluorine atom, [F]	498.2
C-H	COC(=O)CC(=O)c1cc[c]c(C(F)(F)F)c1 + hydrogen atom, [H]	478.4
C-H	COC(=O)CC(=O)c1c[c]cc(C(F)(F)F)c1 + hydrogen atom, [H]	474.8
C-H	COC(=O)CC(=O)c1[c]c(C(F)(F)F)ccc1 + hydrogen atom, [H]	473.8
C-H	COC(=O)CC(=O)c1[c]ccc(C(F)(F)F)c1 + hydrogen atom, [H]	471.5
C-C	COC(=O)CC(=O)c1c[c]ccc1 + F[C](F)F	459.2
C-O	methoxy radical, C[O] + O=[C]CC(=O)c1cccc(C(F)(F)F)c1	421.6
C-H	[CH2]OC(=O)CC(=O)c1cccc(C(F)(F)F)c1 + hydrogen atom, [H]	419.3
C-C	COC(=O)C[C]=O + FC(F)(F)c1c[c]ccc1	412.8
C-H	COC(=O)[CH]C(=O)c1cccc(C(F)(F)F)c1 + hydrogen atom, [H]	401.9
C-O	methyl radical, [CH3] + [O]C(=O)CC(=O)c1cccc(C(F)(F)F)c1	373.9
C-C	CO[C]=O + [CH2]C(=O)c1cccc(C(F)(F)F)c1	360.3
C-C	[CH2]C(=O)OC + O=[C]c1cccc(C(F)(F)F)c1	331.6

COC(=O)CC(=O)c1cccc(C)c1

bond	radicals formed	bond dissociation enthalpy (kJ/mol)
C-H	COC(=O)CC(=O)c1cc[c]c(C)c1 + hydrogen atom, [H]	471.4
C-H	COC(=O)CC(=O)c1c[c]cc(C)c1 + hydrogen atom, [H]	471.3
C-H	COC(=O)CC(=O)c1[c]ccc(C)c1 + hydrogen atom, [H]	470.2
C-H	COC(=O)CC(=O)c1[c]c(C)ccc1 + hydrogen atom, [H]	468.1
C-C	COC(=O)CC(=O)c1c[c]ccc1 + methyl radical, [CH3]	433.4
C-O	methoxy radical, C[O] + Cc1cccc(C(=O)C[C]=O)c1	421.0
C-H	[CH2]OC(=O)CC(=O)c1cccc(C)c1 + hydrogen atom, [H]	417.7
C-C	COC(=O)C[C]=O + Cc1c[c]ccc1	414.5
C-H	COC(=O)[CH]C(=O)c1cccc(C)c1 + hydrogen atom, [H]	400.4
C-H	[CH2]c1cccc(C(=O)CC(=O)OC)c1 + hydrogen atom, [H]	375.9
C-O	methyl radical, [CH3] + Cc1cccc(C(=O)CC([O])=O)c1	371.3
C-C	CO[C]=O + [CH2]C(=O)c1cccc(C)c1	362.9
C-C	[CH2]C(=O)OC + Cc1cccc([C]=O)c1	329.4

COC(=O)CC(=O)c1cccc(C=O)c1

bond	radicals formed	bond dissociation enthalpy (kJ/mol)
C-H	COC(=O)CC(=O)c1cc[c]c(C=O)c1 + hydrogen atom, [H]	475.8
C-H	COC(=O)CC(=O)c1c[c]cc(C=O)c1 + hydrogen atom, [H]	474.0
C-H	COC(=O)CC(=O)c1[c]c(C=O)ccc1 + hydrogen atom, [H]	473.1
C-H	COC(=O)CC(=O)c1[c]ccc(C=O)c1 + hydrogen atom, [H]	470.4
C-O	methoxy radical, C[O] + O=[C]CC(=O)c1cccc(C=O)c1	421.2
C-H	[CH2]OC(=O)CC(=O)c1cccc(C=O)c1 + hydrogen atom, [H]	417.9
C-C	COC(=O)CC(=O)c1c[c]ccc1 + formyl radical, [CH]=O	412.9
C-C	COC(=O)C[C]=O + O=Cc1c[c]ccc1	412.9
C-H	COC(=O)[CH]C(=O)c1cccc(C=O)c1 + hydrogen atom, [H]	398.1
C-H	COC(=O)CC(=O)c1cccc([C]=O)c1 + hydrogen atom, [H]	382.4
C-O	methyl radical, [CH3] + [O]C(=O)CC(=O)c1cccc(C=O)c1	373.5
C-C	CO[C]=O + [CH2]C(=O)c1cccc(C=O)c1	360.0
C-C	[CH2]C(=O)OC + O=[C]c1cccc(C=O)c1	331.6

COC(=O)CC(=O)c1cccc(CN)c1

bond	radicals formed	bond dissociation enthalpy (kJ/mol)
C-H	COC(=O)CC(=O)c1c[c]cc(CN)c1 + hydrogen atom, [H]	471.9
C-H	COC(=O)CC(=O)c1cc[c]c(CN)c1 + hydrogen atom, [H]	471.7
C-H	COC(=O)CC(=O)c1[c]c(CN)ccc1 + hydrogen atom, [H]	469.9
C-H	COC(=O)CC(=O)c1[c]ccc(CN)c1 + hydrogen atom, [H]	469.2
N-H	COC(=O)CC(=O)c1cccc(C[NH])c1 + hydrogen atom, [H]	422.3
C-O	methoxy radical, C[O] + NCc1cccc(C(=O)C[C]=O)c1	422.0
C-H	[CH2]OC(=O)CC(=O)c1cccc(CN)c1 + hydrogen atom, [H]	417.4
C-C	COC(=O)C[C]=O + NCc1c[c]ccc1	415.2
C-H	COC(=O)[CH]C(=O)c1cccc(CN)c1 + hydrogen atom, [H]	401.1
C-C	COC(=O)CC(=O)c1c[c]ccc1 + [CH2]N	400.2
C-O	methyl radical, [CH3] + NCc1cccc(C(=O)CC([O])=O)c1	371.0
C-C	CO[C]=O + [CH2]C(=O)c1cccc(CN)c1	362.1
C-H	COC(=O)CC(=O)c1cccc([CH]N)c1 + hydrogen atom, [H]	333.9
C-C	[CH2]C(=O)OC + NCc1cccc([C]=O)c1	329.2
C-N	[CH2]c1cccc(C(=O)CC(=O)OC)c1 + amino radical, [NH2]	307.4

COC(=O)CC(=O)c1cccc(CO)c1

bond	radicals formed	bond dissociation enthalpy (kJ/mol)
C-H	COC(=O)CC(=O)c1cc[c]c(CO)c1 + hydrogen atom, [H]	472.8
C-H	COC(=O)CC(=O)c1c[c]cc(CO)c1 + hydrogen atom, [H]	472.6
C-H	COC(=O)CC(=O)c1[c]ccc(CO)c1 + hydrogen atom, [H]	470.2
C-H	COC(=O)CC(=O)c1[c]c(CO)ccc1 + hydrogen atom, [H]	461.0
O-H	COC(=O)CC(=O)c1cccc(C[O])c1 + hydrogen atom, [H]	439.4
C-O	methoxy radical, C[O] + O=[C]CC(=O)c1cccc(CO)c1	419.7
C-H	[CH2]OC(=O)CC(=O)c1cccc(CO)c1 + hydrogen atom, [H]	417.3
C-C	COC(=O)CC(=O)c1c[c]ccc1 + [CH2]O	415.4
C-C	COC(=O)C[C]=O + OCc1c[c]ccc1	413.8
C-H	COC(=O)[CH]C(=O)c1cccc(CO)c1 + hydrogen atom, [H]	396.8
C-O	methyl radical, [CH3] + [O]C(=O)CC(=O)c1cccc(CO)c1	370.3
C-C	CO[C]=O + [CH2]C(=O)c1cccc(CO)c1	361.5
C-H	COC(=O)CC(=O)c1cccc([CH]O)c1 + hydrogen atom, [H]	347.3
C-O	[CH2]c1cccc(C(=O)CC(=O)OC)c1 + hydroxyl radical, [OH]	340.4
C-C	[CH2]C(=O)OC + O=[C]c1cccc(CO)c1	329.7

COC(=O)CC(=O)c1cccc(F)c1

bond	radicals formed	bond dissociation enthalpy (kJ/mol)
C-F	COC(=O)CC(=O)c1c[c]ccc1 + fluorine atom, [F]	528.1
C-H	COC(=O)CC(=O)c1cc[c]c(F)c1 + hydrogen atom, [H]	482.9
C-H	COC(=O)CC(=O)c1[c]c(F)ccc1 + hydrogen atom, [H]	481.1
C-H	COC(=O)CC(=O)c1c[c]cc(F)c1 + hydrogen atom, [H]	474.5
C-H	COC(=O)CC(=O)c1[c]ccc(F)c1 + hydrogen atom, [H]	473.9
C-O	methoxy radical, C[O] + O=[C]CC(=O)c1cccc(F)c1	421.8
C-H	[CH2]OC(=O)CC(=O)c1cccc(F)c1 + hydrogen atom, [H]	417.7
C-C	COC(=O)C[C]=O + Fc1c[c]ccc1	413.0
C-H	COC(=O)[CH]C(=O)c1cccc(F)c1 + hydrogen atom, [H]	400.5
C-O	methyl radical, [CH3] + [O]C(=O)CC(=O)c1cccc(F)c1	373.2
C-C	CO[C]=O + [CH2]C(=O)c1cccc(F)c1	361.4
C-C	[CH2]C(=O)OC + O=[C]c1cccc(F)c1	331.2

COC(=O)CC(=O)c1cccc(N(C)C)c1

bond	radicals formed	bond dissociation enthalpy (kJ/mol)
C-H	COC(=O)CC(=O)c1[c]ccc(N(C)C)c1 + hydrogen atom, [H]	473.8
C-H	COC(=O)CC(=O)c1c[c]cc(N(C)C)c1 + hydrogen atom, [H]	469.6
C-H	COC(=O)CC(=O)c1cc[c]c(N(C)C)c1 + hydrogen atom, [H]	466.4
C-H	COC(=O)CC(=O)c1[c]c(N(C)C)ccc1 + hydrogen atom, [H]	460.8
C-O	methoxy radical, C[O] + CN(C)c1cccc(C(=O)C[C]=O)c1	420.8
C-H	[CH2]OC(=O)CC(=O)c1cccc(N(C)C)c1 + hydrogen atom, [H]	417.2
C-C	COC(=O)C[C]=O + CN(C)c1c[c]ccc1	416.7
C-H	COC(=O)[CH]C(=O)c1cccc(N(C)C)c1 + hydrogen atom, [H]	401.7
C-N	COC(=O)CC(=O)c1c[c]ccc1 + C[N]C	399.9
C-H	[CH2]N(C)c1cccc(C(=O)CC(=O)OC)c1 + hydrogen atom, [H]	377.5
C-O	methyl radical, [CH3] + CN(C)c1cccc(C(=O)CC([O])=O)c1	370.6
C-C	CO[C]=O + [CH2]C(=O)c1cccc(N(C)C)c1	362.4
C-C	[CH2]C(=O)OC + CN(C)c1cccc([C]=O)c1	330.4
C-N	C[N]c1cccc(C(=O)CC(=O)OC)c1 + methyl radical, [CH3]	295.8